## Bond dissociation enthalpies (calculated, gas phase, 298.15 K, ±0.5 kcal/mol)

### CCc1cc(C=O)cnc1N(C)C

bond: radicals formed | bond dissociation enthalpy (kcal/mol)
C-N: CCc1cc(C=O)cnc1[N]C + [CH3] | 69.9
C-C: [CH3] + [CH2]c1cc(C=O)cnc1N(C)C | 76.2
C-H: C[CH]c1cc(C=O)cnc1N(C)C + [H] | 85.9
C-H: CCc1cc([C]=O)cnc1N(C)C + [H] | 90.6
C-H: [CH2]N(C)c1ncc(C=O)cc1CC + [H] | 92.0
C-N: CCc1[c]ncc(C=O)c1 + C[N]C | 93.2
C-C: [CH2]C + CN(C)c1[c]cc(C=O)cn1 | 95.9
C-C: CCc1c[c]cnc1N(C)C + [CH]=O | 100.9
C-H: [CH2]Cc1cc(C=O)cnc1N(C)C + [H] | 100.9
C-H: CCc1cc(C=O)[c]nc1N(C)C + [H] | 106.8
C-H: CCc1[c]c(C=O)cnc1N(C)C + [H] | 112.9

### C#CCC(O)Cl

C-C: C#C[CH2] + O[CH]Cl | 76.9
C-Cl: C#CC[CH]O + [Cl] | 83.7
C-H: C#C[CH]C(O)Cl + [H] | 90.3
C-H: C#CC[C](O)Cl + [H] | 96.7
C-O: C#CC[CH]Cl + [OH] | 97.3
O-H: C#CCC([O])Cl + [H] | 107.7
C-C: [C]#C + [CH2]C(O)Cl | 125.0
C-H: [C]#CCC(O)Cl + [H] | 133.5